Enthalpies of isomers of C11H11NO2S, computed (isolated molecules, 298.15 K, from a machine-learned potential, ±0.7 kcal/mol)

| isomer | enthalpy above the lowest of these (kcal/mol) |
| --- | --- |
| C[S@](=O)/C=C\[C@H](O)c1ccc(C#N)cc1 | 45.6 |
| C=CS(=O)(=O)CCc1ccc(C#N)cc1 | 34.4 |
| C[S@](=O)C/C(O)=C/c1ccc(C#N)cc1 | 31.6 |
| Cc1cccc2ccc(S(N)(=O)=O)cc12 | 0.0 |